**Geometry, calculated (gas phase, Å, at the energy minimum)**

COC(=O)C/C=C\C(=O)CCc1ccccc1, C14H16O3

33
COC(=O)C/C=C\C(=O)CCc1ccccc1
C -2.8588 2.9721 2.6823
C 3.6808 -3.2397 -3.6661
H -1.9811 3.2536 0.2933
O -3.1731 2.6073 3.9333
H 5.2473 -2.2368 -2.5946
H -1.2934 1.5295 2.6040
H 0.2272 -2.4512 -0.4160
C -2.1197 1.8638 1.9772
H -3.2993 4.4984 4.7815
H 3.7586 -1.4337 -0.7991
C 1.0768 -1.7841 -0.5601
C -0.8865 1.5471 -0.2053
H -4.0864 3.1477 5.6449
O -0.6609 -0.3997 1.1259
C -1.6556 2.2732 0.6178
H 1.5975 -1.7335 0.3959
H 4.3332 -3.5963 -4.4504
H -4.8269 3.8402 4.1746
C 2.3250 -3.5469 -3.6896
H 0.0425 -0.4153 -1.8846
O -3.1473 4.0426 2.2104
C 4.1935 -2.4758 -2.6232
C 3.3531 -2.0227 -1.6124
C 0.5674 -0.3963 -0.9244
C -3.8950 3.5956 4.6770
H -0.6104 1.9650 -1.1651
H 1.9191 -4.1453 -4.4931
H -2.7791 0.9953 1.9229
C 1.9909 -2.3228 -1.6259
H 1.4018 0.2978 -1.0652
H 0.4346 -3.3370 -2.6961
C -0.3647 0.1979 0.1065
C 1.4888 -3.0901 -2.6764

Rotational constants (GHz): 2.130, 0.117, 0.116

C/N=C(/C[SiH3])c1ccc(C(F)(F)F)cc1, C10H12F3NSi

27
C/N=C(/C[SiH3])c1ccc(C(F)(F)F)cc1
H 0.9361 -0.2589 2.6656
H -0.0306 1.9993 4.3113
C 1.2782 -0.7817 -0.0523
C 1.3500 0.4388 -2.1200
H -0.3192 2.4173 1.9611
C 1.9630 -0.4043 -1.1983
F 2.0354 -0.1733 -4.2827
H -2.1558 1.5672 3.2575
F 3.3828 1.0453 -3.1337
H -1.6325 0.8640 -0.5846
C -0.1545 -0.2367 2.7091
H -3.3444 -1.3646 0.0515
H -2.7221 -2.9587 0.4252
Si -0.6928 1.5280 3.0796
F 1.5818 1.9035 -3.9496
H 2.9702 -0.7544 -1.3727
C 2.0871 0.8102 -3.3721
N -1.8247 -1.4182 1.4697
C -0.6269 0.5059 -0.7583
H -0.4100 1.5579 -2.6179
C -2.4310 -1.9249 0.2518
H 1.7556 -1.4323 0.6681
H -0.4892 -0.8744 3.5270
H -1.7894 -1.8777 -0.6299
C -0.0254 -0.3372 0.1746
C 0.0569 0.8969 -1.9031
C -0.7486 -0.7368 1.4230

Rotational constants (GHz): 1.017, 0.249, 0.230

C/N=C(\C[SiH3])c1ccc(C(F)(F)F)cc1, C10H12F3NSi

27
C/N=C(\C[SiH3])c1ccc(C(F)(F)F)cc1
H -1.8538 1.9606 -2.8648
H 0.0377 3.4430 -3.0148
H -3.1033 2.3468 -0.7834
C 1.5978 -2.3283 0.8369
C 0.3039 -2.2901 1.3551
C -0.5031 -1.1933 1.1136
H -0.9172 3.1592 -0.2511
H -0.0671 -3.1201 1.9392
H 1.6557 0.6433 -0.7489
C -3.0691 2.0335 0.2624
N -2.1537 0.9276 0.4770
F 1.7951 -4.6578 1.0818
C -0.0341 -0.1125 0.3568
F 3.5007 -3.6048 0.2903
H 0.3712 1.0614 -2.9352
F 2.9948 -3.4288 2.3742
C 1.2634 -0.1653 -0.1508
C 2.4740 -3.5059 1.1401
C -0.9351 1.0518 0.1114
H -4.0667 1.7250 0.5599
H 3.0780 -1.3018 -0.3224
H -2.7879 2.9007 0.8659
Si -0.4577 2.1766 -2.4422
C 2.0784 -1.2687 0.0843
H 0.6740 2.4256 -0.2742
H -1.5098 -1.1490 1.5001
C -0.3660 2.2713 -0.5613

Rotational constants (GHz): 1.210, 0.229, 0.204

CON[C@H](C#N)C(=O)O, C4H6N2O3

15
CON[C@H](C#N)C(=O)O
C -0.8290 0.1042 1.4478
C 2.1076 -1.0045 0.3656
C -0.6198 0.8620 0.2103
O -1.2729 0.6667 -2.0806
H 2.2685 -2.0449 0.0968
H 0.8481 1.2737 -1.0719
H -0.8645 1.9096 0.4081
N 0.7812 0.8120 -0.1674
O -2.6406 -0.1970 -0.5205
C -1.5335 0.4190 -0.9369
H 1.8252 -0.9304 1.4146
N -0.9725 -0.4808 2.4329
H -3.1634 -0.4039 -1.3063
O 1.0524 -0.5581 -0.4765
H 3.0132 -0.4275 0.1841

Rotational constants (GHz): 2.156, 1.452, 1.018

c1cc(-c2ccc(C3CCC3)cc2)ccn1, C15H15N

31
c1cc(-c2ccc(C3CCC3)cc2)ccn1
C 0.7711 -1.1528 -0.3549
C -0.5842 0.7437 -1.0102
C -2.1944 2.4590 1.8461
C 0.2099 -1.0744 0.9207
H 0.5142 -1.7832 1.6800
C -3.0960 2.2713 -0.3446
H -3.2001 3.9049 3.0715
H -1.1672 -0.0742 2.2185
H 0.7959 -0.2588 -2.3041
C -0.7321 -0.1037 1.2286
H 2.6331 -2.3374 -2.7737
C 2.8389 -1.9743 -1.7694
C 0.3625 -0.2273 -1.3131
C -4.0202 3.2444 0.0100
H -1.4752 2.2001 2.6102
C 1.7744 -2.2170 -0.6751
C -2.1483 1.8537 0.5901
H -4.7655 3.5698 -0.7045
C 2.9310 -2.4894 0.3183
H -0.8692 1.4666 -1.7628
H 4.8653 -2.4065 -0.8558
C -3.1588 3.4242 2.1025
H 1.2557 -3.1568 -0.8821
H 3.2168 -1.5694 0.8282
C 3.8401 -2.7643 -0.8986
H 2.8008 -3.2818 1.0517
H 3.8412 -3.8215 -1.1588
C -1.1458 0.8199 0.2650
N -4.0694 3.8255 1.2116
H -3.1318 1.8282 -1.3299
H 3.1074 -0.9187 -1.8154

Rotational constants (GHz): 2.200, 0.209, 0.196